Conformers (computed, gas phase, atoms numbered as in the SMILES, hydrogens last, machine-learned potential, ±0.4 kJ/mol)

CS[C@H]1Cc2c(C(C)=O)cnc(CN)c2[C@@](Br)(CN)O1

conformer: shape | energy above the lowest (kJ/mol)
1: C1-S2-C3-C4 171°; C5-C6-C7-C8 -167°; N11-C12-C13-N14 -44°; C12-C13-N14-H33 46°; C15-C16-C18-N19 176° | 0.00
2: C1-S2-C3-C4 171°; C5-C6-C7-C8 -165°; N11-C12-C13-N14 -39°; C12-C13-N14-H33 -71°; C15-C16-C18-N19 59° | 0.02
3: C1-S2-C3-C4 68°; C5-C6-C7-C8 -164°; N11-C12-C13-N14 82°; C12-C13-N14-H33 177°; C15-C16-C18-N19 53° | 9.66
4: C1-S2-C3-C4 -57°; C5-C6-C7-C8 -162°; N11-C12-C13-N14 -34°; C12-C13-N14-H33 170°; C15-C16-C18-N19 56° | 10.31
5: C1-S2-C3-C4 71°; C5-C6-C7-C8 -167°; N11-C12-C13-N14 73°; C12-C13-N14-H33 -175°; C15-C16-C18-N19 179° | 13.87

C#C[C@H]1COC(=O)[C@H]1c1ccc([N+](=O)[O-])cc1

1: C6-C8-C9-C10 24°; C11-C12-N13-O14 -178° | 0.00
2: C6-C8-C9-C10 32°; C11-C12-N13-O14 -1° | 0.78

C#C[C@H]1COC(=O)[C@@H]1c1ccc([N+](=O)[O-])cc1

1: C6-C8-C9-C10 146°; C11-C12-N13-O14 -1° | 0.00
2: C6-C8-C9-C10 162°; C11-C12-N13-O14 -1° | 7.86
3: C6-C8-C9-C10 -106°; C11-C12-N13-O14 1° | 10.45

CC(=O)[C@H](C#N)Cc1ccc(C#N)cc1

1: C1-C2-C4-C5 10°; C2-C4-C7-C8 60°; C4-C7-C8-C9 -93° | 0.00
2: C1-C2-C4-C5 -13°; C2-C4-C7-C8 65°; C4-C7-C8-C9 -93° | 0.64
3: C1-C2-C4-C5 -42°; C2-C4-C7-C8 -171°; C4-C7-C8-C9 89° | 3.45
4: C1-C2-C4-C5 -73°; C2-C4-C7-C8 -73°; C4-C7-C8-C9 -81° | 4.24

CP(C)/C=C/[C@H](C=O)c1ccc(C(F)(F)F)cc1

1: C1-P2-C4-C5 -18°; C4-C5-C6-C7 -124°; C5-C6-C7-O8 -9°; C5-C6-C9-C10 -107°; C11-C12-C13-F14 -128° | 0.00
2: C1-P2-C4-C5 -129°; C4-C5-C6-C7 -125°; C5-C6-C7-O8 -9°; C5-C6-C9-C10 67°; C11-C12-C13-F14 92° | 0.27
3: C1-P2-C4-C5 -129°; C4-C5-C6-C7 -125°; C5-C6-C7-O8 -9°; C5-C6-C9-C10 -113°; C11-C12-C13-F14 -150° | 0.32
4: C1-P2-C4-C5 -133°; C4-C5-C6-C7 -128°; C5-C6-C7-O8 -11°; C5-C6-C9-C10 -111°; C11-C12-C13-F14 144° | 0.38
5: C1-P2-C4-C5 143°; C4-C5-C6-C7 -112°; C5-C6-C7-O8 -7°; C5-C6-C9-C10 67°; C11-C12-C13-F14 -30° | 1.10

OC[C@H]1C=C(CF)C1

1: H9-O1-C2-C3 51°; O1-C2-C3-C4 -52°; C4-C5-C6-F7 -122° | 0.00
2: H9-O1-C2-C3 62°; O1-C2-C3-C4 -172°; C4-C5-C6-F7 126° | 0.75
3: H9-O1-C2-C3 -179°; O1-C2-C3-C4 70°; C4-C5-C6-F7 125° | 1.02
4: H9-O1-C2-C3 -67°; O1-C2-C3-C4 72°; C4-C5-C6-F7 128° | 1.70
5: H9-O1-C2-C3 65°; O1-C2-C3-C4 68°; C4-C5-C6-F7 -125° | 2.01

17
OC[C@H]1C=C(CF)C1 conformer 1, 0.00 kJ/mol
O -1.077 2.151 0.124
C 0.246 2.069 0.625
C 0.854 0.688 0.478
C 0.039 -0.475 1.016
C -0.112 -1.046 -0.189
C -0.797 -2.269 -0.666
F 0.114 -3.101 -1.309
C 0.688 0.011 -0.923
H -1.581 1.429 0.507
H 0.279 2.372 1.677
H 0.824 2.793 0.052
H 1.885 0.710 0.837
H -0.294 -0.742 2.011
H -1.575 -2.028 -1.391
H -1.232 -2.825 0.164
H 0.125 0.607 -1.639
H 1.614 -0.342 -1.373

17
OC[C@H]1C=C(CF)C1 conformer 2, 0.75 kJ/mol
O -0.795 2.144 -2.043
C -1.199 0.936 -1.418
C -0.694 0.830 0.003
C -0.922 -0.502 0.690
C 0.385 -0.775 0.805
C 1.157 -1.894 1.391
F 2.032 -2.412 0.440
C 0.833 0.512 0.145
H 0.163 2.152 -2.076
H -0.862 0.065 -1.989
H -2.288 0.945 -1.434
H -1.008 1.705 0.574
H -1.819 -1.030 0.983
H 0.498 -2.698 1.716
H 1.764 -1.559 2.232
H 1.392 1.197 0.782
H 1.362 0.384 -0.801

17
OC[C@H]1C=C(CF)C1 conformer 3, 1.02 kJ/mol
O -2.829 0.782 -0.383
C -1.986 -0.223 0.163
C -0.735 -0.276 -0.675
C 0.198 0.910 -0.549
C 1.198 0.186 -0.025
C 2.573 0.500 0.422
F 2.745 0.096 1.744
C 0.431 -1.121 -0.067
H -3.625 0.833 0.148
H -2.483 -1.198 0.150
H -1.716 0.015 1.198
H -0.986 -0.547 -1.701
H 0.081 1.955 -0.799
H 3.317 -0.033 -0.171
H 2.767 1.571 0.369
H 0.215 -1.564 0.906
H 0.835 -1.885 -0.729

17
OC[C@H]1C=C(CF)C1 conformer 4, 1.70 kJ/mol
O 1.731 0.694 -2.451
C 0.409 0.540 -1.959
C 0.308 -0.527 -0.891
C 0.909 -0.180 0.459
C -0.271 -0.209 1.096
C -0.689 -0.013 2.502
F -1.708 0.933 2.564
C -1.063 -0.574 -0.142
H 2.270 1.052 -1.743
H 0.026 1.487 -1.564
H -0.199 0.264 -2.820
H 0.626 -1.489 -1.295
H 1.923 0.000 0.790
H 0.139 0.343 3.113
H -1.085 -0.935 2.931
H -1.789 0.170 -0.469
H -1.536 -1.555 -0.122